Reaction enthalpies from bond strengths (calculated, isolated molecules, 298.15 K, bond dissociation enthalpies in kJ/mol, ±3 kJ/mol)

CC(C)(C)CC=Cc1cccc(Cl)c1 + chlorine (ClCl) → CC(C)(C)CC=CCl + Clc1cccc(Cl)c1: ΔH -73 kJ/mol
  broken: C-C in CC(C)(C)CC=Cc1cccc(Cl)c1 490, Cl-Cl in chlorine (ClCl) 242
  formed: C-Cl in CC(C)(C)CC=CCl 402, C-Cl in Clc1cccc(Cl)c1 403